Enthalpies of isomers, computed (isolated molecules, 298.15 K)

C9H15F3N2O6S (±1.3 kJ/mol)

isomer: ΔH relative to the lowest isomer listed (kJ/mol)
CCO[C@@H]([C@H](NC(F)(F)F)[N+](=O)[O-])S(=O)(=O)C1(CO)CC1: 0
CCO[C@@H]([C@@H](NC(F)(F)F)[N+](=O)[O-])S(=O)(=O)C1(CO)CC1: 14

C5H8F2N3P (±2 kJ/mol)

CP(C)C(F)(F)c1cn[nH]n1: 0
CP(C)C(F)(F)c1cnn[nH]1: 14

C7H10O2S2 (±0.9 kJ/mol)

C=C/C=C(\C(=O)SC)[S@@](C)=O: 0
C=C/C=C(/C(=O)SC)[S@@](C)=O: 4

C5H9NO3S (±1.9 kJ/mol)

CC(=O)NCOC(=O)CS: 0
O=[N+]([O-])[C@@H]1CCC[C@@H](S)O1: 344

C11H15N5O2 (±1.2 kJ/mol)

CCO[C@@H]1C[C@@H]1Cn1ncnc1Oc1ccn[nH]1: 0
CCO[C@@H]1C[C@H]1Cn1ncnc1Oc1ccn[nH]1: 2

C10H14O3 (±1 kJ/mol)

C=CC[C@@H]1CC[C@@H](OC(C)=O)C1=O: 0
C=CC[C@@H]1CC[C@H](OC(C)=O)C1=O: 3

C3H6BrNOS (±1.4 kJ/mol)

CSC/C(Br)=N/O: 0
C[S@@](=O)[N@@]1C[C@@H]1Br: 18
C[S@@](=O)[C@@H]1N[C@H]1Br: 25
C[S@@](=O)[C@H]1C[N@]1Br: 110

C14H20N4O3S (±1.3 kJ/mol)

CN[C@@H]1CS[C@@H]2CN(C(=O)Cc3cnoc3)CC[C@]12/C=N/O: 0
CN[C@@H]1CS[C@@H]2CN(C(=O)Cc3cnoc3)CC[C@]12/C=N\O: 19
CN[C@@H]1CS[C@@H]2CN(C(=O)Cc3cnoc3)CC[C@@]12/C=N/O: 20
CN[C@@H]1CS[C@@H]2CN(C(=O)Cc3cnoc3)CC[C@@]12/C=N\O: 32